## Bond dissociation enthalpies, calculated (isolated molecules, 298.15 K, ±2 kJ/mol)

### Nc1cccc(NCCl)c1

bond: radicals formed; bond dissociation enthalpy (kJ/mol)
- C-H: Nc1[c]ccc(NCCl)c1 + [H] (hydrogen atom); 478.0
- C-H: Nc1cc[c]c(NCCl)c1 + [H] (hydrogen atom); 477.5
- C-H: Nc1[c]c(NCCl)ccc1 + [H] (hydrogen atom); 475.0
- C-H: Nc1c[c]cc(NCCl)c1 + [H] (hydrogen atom); 471.1
- C-N: [NH2] (amino radical) + ClCNc1c[c]ccc1; 437.6
- C-N: Nc1c[c]ccc1 + [NH]CCl; 431.0
- C-H: Nc1cccc(N[CH]Cl)c1 + [H] (hydrogen atom); 396.7
- N-H: Nc1cccc([N]CCl)c1 + [H] (hydrogen atom); 384.4
- N-H: [NH]c1cccc(NCCl)c1 + [H] (hydrogen atom); 382.5
- C-Cl: [CH2]Nc1cccc(N)c1 + [Cl] (chlorine atom); 329.6
- C-N: [NH]c1cccc(N)c1 + [CH2]Cl; 313.7

### O=Cc1nccc(Cl)n1

- C-H: O=Cc1nc[c]c(Cl)n1 + [H] (hydrogen atom); 485.6
- C-H: O=Cc1n[c]cc(Cl)n1 + [H] (hydrogen atom); 451.3
- C-Cl: O=Cc1n[c]ccn1 + [Cl] (chlorine atom); 384.1
- C-H: O=[C]c1nccc(Cl)n1 + [H] (hydrogen atom); 383.2
- C-C: [CH]=O (formyl radical) + Clc1ccn[c]n1; 382.1

### COCC=C=CN

- C-H: [CH2]OCC=C=CN + [H] (hydrogen atom); 402.4
- C-H: COCC=C=[C]N + [H] (hydrogen atom); 374.5
- N-H: COCC=C=C[NH] + [H] (hydrogen atom); 367.0
- C-H: COC[C]=C=CN + [H] (hydrogen atom); 353.5
- C-O: [CH3] (methyl radical) + NC=C=CC[O]; 348.9
- C-H: CO[CH]C=C=CN + [H] (hydrogen atom); 347.0
- C-N: [CH]=C=CCOC + [NH2] (amino radical); 324.0
- C-O: C[O] (methoxy radical) + [CH2]C=C=CN; 300.7
- C-C: [CH2]OC + [CH]=C=CN; 296.7

### C=CCC(C=C)CC(C=C)CN

- C-H: [CH]=CCC(C=C)CC(C=C)CN + [H] (hydrogen atom); 466.3
- C-H: [CH]=CC(CC=C)CC(C=C)CN + [H] (hydrogen atom); 465.3
- C-H: [CH]=CC(CN)CC(C=C)CC=C + [H] (hydrogen atom); 464.3
- C-H: C=[C]C(CC=C)CC(C=C)CN + [H] (hydrogen atom); 451.4
- C-H: C=[C]CC(C=C)CC(C=C)CN + [H] (hydrogen atom); 450.6
- C-H: C=[C]C(CN)CC(C=C)CC=C + [H] (hydrogen atom); 450.4
- C-C: [CH]=C (vinyl radical) + [CH2]C(C=C)CC(C=C)CN; 423.8
- N-H: C=CCC(C=C)CC(C=C)C[NH] + [H] (hydrogen atom); 421.7
- C-C: C=CCC(C=C)C[CH]CN + [CH]=C (vinyl radical); 421.3
- C-C: C=CC[CH]CC(C=C)CN + [CH]=C (vinyl radical); 418.1
- C-H: C=CCC([CH]C(C=C)CN)C=C + [H] (hydrogen atom); 416.4
- C-H: C=CCC(C=C)CC([CH]N)C=C + [H] (hydrogen atom); 383.7
- C-N: [CH2]C(C=C)CC(C=C)CC=C + [NH2] (amino radical); 361.9
- C-H: C=CCC(C=C)C[C](C=C)CN + [H] (hydrogen atom); 357.2
- C-H: C=C[CH]C(C=C)CC(C=C)CN + [H] (hydrogen atom); 357.1
- C-H: C=CC[C](C=C)CC(C=C)CN + [H] (hydrogen atom); 353.4
- C-C: [CH2]C(C=C)CC=C + C=C[CH]CN; 322.6
- C-C: C=C[CH]CC=C + [CH2]C(C=C)CN; 316.1
- C-C: C=C[CH]CC(C=C)CC=C + [CH2]N; 286.2
- C-C: [CH2]C=C (allyl radical) + C=C[CH]CC(C=C)CN; 253.7

### CC(C)(C)N1CCCCC1=O

- C-H: [CH2]C(C)(C)N1CCCCC1=O + [H] (hydrogen atom); 425.3
- C-H: CC(C)(C)N1C[CH]CCC1=O + [H] (hydrogen atom); 414.2
- C-H: CC(C)(C)N1CC[CH]CC1=O + [H] (hydrogen atom); 409.3
- C-H: CC(C)(C)N1CCC[CH]C1=O + [H] (hydrogen atom); 389.5
- C-H: CC(C)(C)N1[CH]CCCC1=O + [H] (hydrogen atom); 378.1
- C-N: C[C](C)C (tert-butyl radical) + O=C1CCCC[N]1; 357.8
- C-C: [CH3] (methyl radical) + C[C](C)N1CCCCC1=O; 345.7

### N#Cc1ccc(C(F)(F)F)nn1

- C-C: [C]#N + FC(F)(F)c1cc[c]nn1; 523.2
- C-F: N#Cc1ccc([C](F)F)nn1 + [F] (fluorine atom); 487.0
- C-H: N#Cc1c[c]c(C(F)(F)F)nn1 + [H] (hydrogen atom); 476.1
- C-H: N#Cc1[c]cc(C(F)(F)F)nn1 + [H] (hydrogen atom); 475.7
- C-C: N#Cc1cc[c]nn1 + F[C](F)F; 432.6

### CC(C)(C)C1CCC(CO)C1

- O-H: CC(C)(C)C1CCC(C[O])C1 + [H] (hydrogen atom); 437.9
- C-H: [CH2]C(C)(C)C1CCC(CO)C1 + [H] (hydrogen atom); 425.7
- C-H: CC(C)(C)C1[CH]C(CO)CC1 + [H] (hydrogen atom); 402.3
- C-H: CC(C)(C)C1C[CH]C(CO)C1 + [H] (hydrogen atom); 401.7
- C-H: CC(C)(C)C1[CH]CC(CO)C1 + [H] (hydrogen atom); 401.6
- C-H: CC(C)(C)C1CC[C](CO)C1 + [H] (hydrogen atom); 399.6
- C-H: CC(C)(C)C1CCC([CH]O)C1 + [H] (hydrogen atom); 398.0
- C-H: CC(C)(C)[C]1CCC(CO)C1 + [H] (hydrogen atom); 394.8
- C-O: [CH2]C1CCC(C(C)(C)C)C1 + [OH] (hydroxyl radical); 392.9
- C-C: [CH3] (methyl radical) + C[C](C)C1CCC(CO)C1; 363.4
- C-C: CC(C)(C)C1C[CH]CC1 + [CH2]O; 348.6
- C-C: C[C](C)C (tert-butyl radical) + OCC1C[CH]CC1; 343.3

### NC(=O)C1CCN(C(F)(F)F)CC1

- C-F: NC(=O)C1CCN([C](F)F)CC1 + [F] (fluorine atom); 523.7
- N-H: [NH]C(=O)C1CCN(C(F)(F)F)CC1 + [H] (hydrogen atom); 468.1
- C-H: NC(=O)C1[CH]CN(C(F)(F)F)CC1 + [H] (hydrogen atom); 421.9
- C-N: [NH2] (amino radical) + O=[C]C1CCN(C(F)(F)F)CC1; 412.7
- C-N: NC(=O)C1CC[N]CC1 + F[C](F)F; 408.0
- C-H: NC(=O)C1C[CH]N(C(F)(F)F)CC1 + [H] (hydrogen atom); 397.5
- C-H: NC(=O)[C]1CCN(C(F)(F)F)CC1 + [H] (hydrogen atom); 387.9
- C-C: N[C]=O + FC(F)(F)N1CC[CH]CC1; 359.9